Reaction enthalpies from bond strengths, calculated (gas phase, 298.15 K, bond dissociation enthalpies in kJ/mol, ±2 kJ/mol)

CCCC=CC(=O)CN + Cl → CCCCl + C=CC(=O)CN: ΔH 37 kJ/mol
  broken: C-C in CCCC=CC(=O)CN 423, Cl-H in Cl 431
  formed: C-Cl in CCCCl 356, C-H in C=CC(=O)CN 461

CCCC=CC(=O)CNC(C)=O + OO → O + CC(=O)NCC(=O)C=CCCCO: ΔH -254 kJ/mol
  broken: H-C in CCCC=CC(=O)CNC(C)=O 426, O-O in OO 210
  formed: H-O in O 496, C-O in CC(=O)NCC(=O)C=CCCCO 394

CCCC=CC(=O)C[N+](=O)[O-] + Cl → CCl + CCC=CC(=O)C[N+](=O)[O-]: ΔH 32 kJ/mol
  broken: C-C in CCCC=CC(=O)C[N+](=O)[O-] 380, Cl-H in Cl 431
  formed: C-Cl in CCl 350, C-H in CCC=CC(=O)C[N+](=O)[O-] 429

CN(C)CC(=O)C=CCC(=O)O + BrBr → CN(C)CC(=O)C=CCBr + O=C(O)Br: ΔH -4 kJ/mol
  broken: C-C in CN(C)CC(=O)C=CCC(=O)O 311, Br-Br in BrBr 192
  formed: C-Br in CN(C)CC(=O)C=CCBr 219, C-Br in O=C(O)Br 288